**Conformers, calculated (gas phase, atoms numbered as in the SMILES, hydrogens last, ±0.1 kcal/mol)**

C[S@@](=O)[C@@H](O)[C@@H](O)CC(F)(F)F

conformer	shape	ΔE (kcal/mol)
1	C1-S2-C4-O5 61°; S2-C4-O5-H17 85°; S2-C4-C6-O7 -69°; C4-C6-O7-H19 -174°; C4-C6-C8-C9 163°; hydrogen bond O5-H···O7 2.09 Å	0.00
2	C1-S2-C4-O5 -67°; S2-C4-O5-H17 -37°; S2-C4-C6-O7 -73°; C4-C6-O7-H19 -47°; C4-C6-C8-C9 68°; hydrogen bond O5-H···O3 2.02 Å; hydrogen bond O7-H···O5 2.20 Å	0.05
3	C1-S2-C4-O5 140°; S2-C4-O5-H17 83°; S2-C4-C6-O7 -63°; C4-C6-O7-H19 67°; C4-C6-C8-C9 73°; hydrogen bond O5-H···O7 2.19 Å; hydrogen bond O7-H···O3 1.90 Å	0.38
4	C1-S2-C4-O5 -66°; S2-C4-O5-H17 -37°; S2-C4-C6-O7 -72°; C4-C6-O7-H19 -52°; C4-C6-C8-C9 161°; hydrogen bond O5-H···O3 2.04 Å	0.44

C[S@@](=O)[C@H](O)[C@@H](O)CC(F)(F)F

conformer	shape	ΔE (kcal/mol)
1	C1-S2-C4-O5 -45°; S2-C4-O5-H17 -83°; S2-C4-C6-O7 76°; C4-C6-O7-H19 -60°; C4-C6-C8-C9 79°; hydrogen bond O5-H···O7 2.09 Å; hydrogen bond O7-H···O3 1.88 Å	0.00
2	C1-S2-C4-O5 -43°; S2-C4-O5-H17 -85°; S2-C4-C6-O7 77°; C4-C6-O7-H19 -63°; C4-C6-C8-C9 172°; hydrogen bond O5-H···O7 2.08 Å; hydrogen bond O7-H···O3 1.91 Å	1.34
3	C1-S2-C4-O5 -81°; S2-C4-O5-H17 -23°; S2-C4-C6-O7 -67°; C4-C6-O7-H19 178°; C4-C6-C8-C9 166°; hydrogen bond O5-H···O3 1.86 Å	2.00
4	C1-S2-C4-O5 -138°; S2-C4-O5-H17 29°; S2-C4-C6-O7 -60°; C4-C6-O7-H19 179°; C4-C6-C8-C9 166°; hydrogen bond O5-H···O3 1.90 Å	2.38
5	C1-S2-C4-O5 -84°; S2-C4-O5-H17 -21°; S2-C4-C6-O7 152°; C4-C6-O7-H19 -35°; C4-C6-C8-C9 63°; hydrogen bond O5-H···O3 1.78 Å; hydrogen bond O7-H···O5 2.03 Å	2.96

C[Si](C)(C)[C@@H]1CCCCC[C@@H]2CC[C@@]21C(F)(F)F

conformer	shape	ΔE (kcal/mol)
1	C1-Si2-C5-C6 -43°; C13-C14-C15-F16 -63°	0.00
2	C1-Si2-C5-C6 -136°; C13-C14-C15-F16 52°	0.77
3	C1-Si2-C5-C6 -41°; C13-C14-C15-F16 56°	1.48
4	C1-Si2-C5-C6 47°; C13-C14-C15-F16 -75°	2.09

C[Si](C)(C)[C@@H]1CCCCC[C@@H]2CC[C@]21C(F)(F)F

conformer	shape	ΔE (kcal/mol)
1	C1-Si2-C5-C6 -74°; C13-C14-C15-F16 70°	0.00
2	C1-Si2-C5-C6 179°; C13-C14-C15-F16 61°	0.92
3	C1-Si2-C5-C6 42°; C13-C14-C15-F16 -174°	3.30
4	C1-Si2-C5-C6 -47°; C13-C14-C15-F16 -59°	6.35

C[Si](C)(C)[C@@H]1CCCCC[C@H]2CC[C@]21C(F)(F)F

conformer	shape	ΔE (kcal/mol)
1	C1-Si2-C5-C6 159°; C13-C14-C15-F16 -42°	0.00
2	C1-Si2-C5-C6 -65°; C13-C14-C15-F16 -180°	4.14
3	C1-Si2-C5-C6 49°; C13-C14-C15-F16 -170°	4.94
4	C1-Si2-C5-C6 -71°; C13-C14-C15-F16 -49°	5.01

CC[C@@]12C[C@@](C)(SC)CNCC[C@@H]1NCC[C@H]2F

conformer	shape	ΔE (kcal/mol)
1	C1-C2-C3-C4 62°; C4-C5-S7-C8 -162°; C2 on C3 axial; C4 on C3 equatorial; C12 on C13 axial; F18 on C17 equatorial	0.00
2	C1-C2-C3-C4 61°; C4-C5-S7-C8 -74°; C2 on C3 axial; C4 on C3 equatorial; C12 on C13 axial; F18 on C17 equatorial	0.06
3	C1-C2-C3-C4 -100°; C4-C5-S7-C8 -164°; C2 on C3 axial; C4 on C3 equatorial; C12 on C13 axial; F18 on C17 equatorial	1.33
4	C1-C2-C3-C4 76°; C4-C5-S7-C8 -56°; C2 on C3 equatorial; C4 on C3 axial; C12 on C13 equatorial; F18 on C17 axial	1.93
5	C1-C2-C3-C4 49°; C4-C5-S7-C8 178°; C2 on C3 axial; C4 on C3 equatorial; C12 on C13 axial; F18 on C17 equatorial	2.56